Computed electron affinities of radicals (gas phase, 298.15 K, ±0.03 eV):

radical                          anion                             electron affinity (eV)
[NH]C(=C=O)Cc1cccs1              [NH-]C(=C=O)Cc1cccs1              1.197
NC(=O)[CH]C(=C=O)C1CC1           NC(=O)[CH-]C(=C=O)C1CC1           1.519
NC(=O)[CH]C(=C=O)c1ccc(N)cc1     NC(=O)[CH-]C(=C=O)c1ccc(N)cc1     1.784
Cc1ccc(CC(=C=O)[CH]C(=O)O)cc1    Cc1ccc(CC(=C=O)[CH-]C(=O)O)cc1    1.786
Cc1ccc(C(=C=O)[CH]S(C)=O)cc1     Cc1ccc(C(=C=O)[CH-]S(C)=O)cc1     2.041
[NH]c1ccc(C(=C=O)CC(N)=O)cc1     [NH-]c1ccc(C(=C=O)CC(N)=O)cc1     2.053
N#C[CH]C(F)=C=O                  N#C[CH-]C(F)=C=O                  2.332
N#Cc1ccc(C(=C=O)C[CH]C(=O)O)cc1  N#Cc1ccc(C(=C=O)C[CH-]C(=O)O)cc1  2.551
[NH]C(=O)CC(=C=O)C1CC1           [NH-]C(=O)CC(=C=O)C1CC1           3.066
[NH]C(=O)CC(=C=O)c1ccc(N)cc1     [NH-]C(=O)CC(=C=O)c1ccc(N)cc1     3.105
Cc1ccc(CC(=C=O)CC([O])=O)cc1     Cc1ccc(CC(=C=O)CC(=O)[O-])cc1     3.737
N#Cc1ccc(C(=C=O)CCC([O])=O)cc1   N#Cc1ccc(C(=C=O)CCC(=O)[O-])cc1   3.976